Geometry (calculated, isolated molecules, Å, at the energy minimum):

N#C/C=C/CCc1ccccc1, C11H11N:

23
N#C/C=C/CCc1ccccc1
C -0.795 -1.459 1.878
H -1.569 -1.581 -0.619
C 2.102 -0.066 -1.830
C 2.064 1.427 0.054
H -2.215 0.071 1.902
H 3.862 0.712 -0.876
H 0.120 1.974 0.776
H 2.654 -0.635 -2.565
C -0.019 0.645 -0.901
C 2.782 0.693 -0.882
C 0.713 -0.088 -1.836
H 0.188 -0.678 -2.579
H -1.934 1.448 -0.397
H -1.902 0.550 -1.906
C 0.673 1.401 0.043
C -0.490 -1.363 3.271
C -1.701 -0.667 1.296
C -1.520 0.564 -0.884
H -0.245 -2.198 1.310
H 2.584 2.018 0.795
N -0.230 -1.292 4.398
H -3.102 -0.775 -0.289
C -2.020 -0.700 -0.160

Rotational constants (GHz): 1.353, 0.610, 0.485

N#C/C=C\CN, C4H6N2:

12
N#C/C=C\CN
C 0.611 -0.326 -0.578
C -1.021 1.185 -1.554
H -1.134 -0.078 0.620
H 0.769 0.583 1.959
C -0.196 -0.639 0.639
H -0.451 -1.700 0.614
N 0.623 -0.409 1.828
C 0.234 0.497 -1.564
H 0.145 -0.745 2.652
N -2.031 1.754 -1.556
H 1.582 -0.798 -0.639
H 0.868 0.677 -2.419

Rotational constants (GHz): 8.024, 2.013, 1.719

N#C/C=C/CS, C4H5NS:

11
N#C/C=C/CS
H 2.079 0.145 0.817
H -0.528 2.005 1.450
H 0.643 -0.382 1.697
C -1.347 -1.084 -1.751
C 1.001 0.280 0.912
N -1.890 -1.280 -2.756
S 0.809 2.017 1.414
C -0.691 -0.857 -0.502
H -1.053 -1.423 0.345
C 0.322 0.009 -0.382
H 0.656 0.570 -1.245

Rotational constants (GHz): 12.293, 1.029, 0.989